**Isomers of C9H21NSi (computed, isolated molecules, 298.15 K, ±0.9 kJ/mol)**

isomer: ΔH relative to the lowest isomer listed (kJ/mol)
- CCCN(C)/C=C/[Si](C)(C)C: 0
- CCCN(C)/C=C\[Si](C)(C)C: 22